**Proton affinities of CC1CCC(CO)CC1 (computed, gas phase, 298.15 K, from a machine-learned potential, ±0.5 kcal/mol)**

ion formed	atom	proton affinity (kcal/mol)
CC1CCC(C[OH2+])CC1	O	191.5